A relaxed molecule: computed positions (Å); atoms in the order of the SMILES, hydrogens last

# CN(C)/C=C/[C@@H]1C[C@@H]1[S@](C)=O

Bonds of each atom but hydrogen, with their lengths:
C1: N2 1.445, H12 1.088, H13 1.099, H14 1.088
N2: C1 1.445, C3 1.449, C4 1.388
C3: N2 1.449, H15 1.088, H16 1.088, H17 1.097
C4: N2 1.388, C5 1.343, H18 1.084
C5: C4 1.343, C6 1.477, H19 1.080
C6: C5 1.477, C7 1.510, C8 1.512, H20 1.083
C7: C6 1.510, C8 1.499, H21 1.080, H22 1.081
C8: C6 1.512, C7 1.499, S9 1.791, H23 1.083
S9: C8 1.791, C10 1.797, O11 1.485
C10: S9 1.797, H24 1.088, H25 1.089, H26 1.088
O11: S9 1.485

Double bonds: C4=C5, S9=O11

Angles: C1–N2–C3 114°, C1–N2–C4 116°, C3–N2–C4 115°, N2–C4–C5 127°, C4–C5–C6 121°, C5–C6–C7 121°, C5–C6–C8 122°, C7–C6–C8 59°, C6–C7–C8 60°, C6–C8–C7 60°, C6–C8–S9 120°, C7–C8–S9 118°, C8–S9–C10 95°, C8–S9–O11 108°, C10–S9–O11 106°

atom x y z
C1 -0.032 0.608 3.009
N2 0.945 1.397 2.295
C3 2.262 1.378 2.898
C4 0.938 1.274 0.912
C5 0.028 0.627 0.166
C6 0.080 0.672 -1.309
C7 -1.185 0.609 -2.131
C8 -0.223 -0.540 -2.161
S9 -0.710 -2.076 -1.380
C10 -1.408 -2.804 -2.867
O11 -1.865 -1.781 -0.494
H12 -1.033 0.858 2.665
H13 0.121 -0.471 2.870
H14 0.038 0.838 4.070
H15 2.198 1.744 3.921
H16 2.926 2.034 2.339
H17 2.702 0.373 2.914
H18 1.751 1.804 0.429
H19 -0.780 0.068 0.615
H20 0.871 1.293 -1.712
H21 -1.274 1.223 -3.015
H22 -2.095 0.433 -1.574
H23 0.390 -0.706 -3.038
H24 -1.839 -3.759 -2.575
H25 -0.623 -2.959 -3.605
H26 -2.181 -2.138 -3.244